Distorted molecules, calculated positions (Å), relaxed positions (Å), forces (eV/Å, ±0.009) and work on the way back, half of force times distance (eV). Atoms in the order of the SMILES, hydrogens last

C/N=C/C(=O)O

atom	x (Å)	y (Å)	z (Å)	x0 (Å)	y0 (Å)	z0 (Å)	Fx (eV/Å)	Fy (eV/Å)	Fz (eV/Å)	work (eV)
C1	-0.015	-0.143	-1.847	-0.088	-0.119	-1.806	-5.067	1.435	2.550	0.254
N2	0.244	0.275	-0.451	0.244	0.275	-0.451	0.592	-0.207	-0.565	0.000
C3	-0.306	-0.343	0.507	-0.306	-0.343	0.507	-0.090	-0.018	-0.241	0.000
C4	0.036	0.064	1.911	0.036	0.064	1.911	-0.086	0.091	-0.002	0.000
O5	-0.447	-0.474	2.869	-0.447	-0.474	2.869	0.023	-0.011	-0.011	0.000
O6	0.916	1.063	1.990	0.916	1.063	1.990	0.002	-0.013	0.034	0.000
H7	-0.802	-0.945	-1.844	-0.802	-0.945	-1.844	0.895	0.399	-0.252	0.000
H8	0.828	-0.405	-2.318	0.828	-0.405	-2.318	3.058	-0.921	-1.599	0.000
H9	-0.499	0.743	-2.328	-0.499	0.743	-2.328	0.648	-0.692	0.118	0.000
H10	-1.020	-1.159	0.399	-1.020	-1.159	0.399	0.032	-0.064	0.001	0.000
H11	1.137	1.300	1.073	1.137	1.300	1.073	-0.004	0.000	-0.033	0.000

Sum of the work: 0.254 eV. Energy above the relaxed shape: 0.239 eV

N/C(=C\C1CCC1)C1CC1

atom	x (Å)	y (Å)	z (Å)	x0 (Å)	y0 (Å)	z0 (Å)	Fx (eV/Å)	Fy (eV/Å)	Fz (eV/Å)	work (eV)
N1	-1.755	0.060	-1.248	-1.771	0.026	-1.257	-2.453	-3.167	-4.026	0.092
C2	-1.171	0.392	-0.081	-1.218	0.300	0.002	4.717	-1.503	-1.257	-0.094
C3	0.318	0.426	-0.076	0.091	0.531	0.187	-22.154	2.336	21.318	5.440
C4	1.177	0.399	-0.879	1.113	0.447	-0.895	7.402	-1.181	-13.981	-0.153
C5	2.330	1.109	-0.649	2.527	1.013	-0.632	10.842	-0.656	2.025	1.117
C6	2.983	-0.222	-1.643	3.103	-0.137	-1.484	3.694	0.523	8.204	0.896
C7	1.797	-0.950	-1.280	1.796	-0.914	-1.222	-2.882	-4.594	1.560	-0.036
C8	-2.202	0.328	0.969	-2.234	0.386	1.079	-1.500	8.226	-4.032	0.041
C9	-1.951	0.094	2.303	-1.888	0.107	2.506	4.936	3.126	9.454	1.135
C10	-2.776	-0.725	1.583	-2.717	-0.886	1.737	0.990	-12.246	0.129	1.025
H11	-1.152	-0.294	-2.054	-1.117	-0.334	-1.932	-0.904	0.890	1.789	0.076
H12	-2.552	-0.684	-1.131	-2.595	-0.553	-1.206	1.863	2.075	-0.327	0.108
H13	0.323	0.778	1.194	0.425	0.800	1.180	1.573	-0.950	-3.442	0.094
H14	0.770	0.942	-1.732	0.730	0.878	-1.824	-0.107	-0.544	-1.426	0.085
H15	2.878	0.766	0.465	2.790	0.888	0.418	-1.790	1.287	-2.866	0.225
H16	2.842	2.081	-0.988	2.731	2.038	-0.933	-2.014	-1.132	0.515	0.150
H17	4.007	-0.414	-1.188	4.039	-0.590	-1.166	-1.313	-0.662	-0.671	0.030
H18	3.156	0.145	-2.494	3.186	0.153	-2.531	0.551	2.444	-7.109	0.150
H19	1.198	-1.685	-2.052	1.382	-1.518	-2.028	1.563	1.941	1.699	0.326
H20	1.866	-1.664	-0.184	1.871	-1.521	-0.321	0.104	2.198	-3.226	0.378
H21	-3.114	1.095	0.982	-2.996	1.136	0.908	2.353	-0.690	-1.272	0.172
H22	-2.493	0.682	3.220	-2.379	0.698	3.264	1.803	-0.978	-2.494	0.040
H23	-0.817	-0.200	2.519	-0.871	-0.171	2.731	-2.801	0.355	-0.080	0.072
H24	-3.683	-0.970	1.947	-3.766	-0.974	1.975	-3.409	0.347	0.230	0.144
H25	-2.259	-1.839	1.552	-2.230	-1.803	1.442	-1.061	2.554	-0.717	0.070

Sum of the work: 11.582 eV. Energy above the relaxed shape: 11.023 eV

CC(=O)N/C=C\C=N\c1ccc(C#N)cc1

atom	x (Å)	y (Å)	z (Å)	x0 (Å)	y0 (Å)	z0 (Å)	Fx (eV/Å)	Fy (eV/Å)	Fz (eV/Å)	work (eV)
C1	-1.942	0.605	3.748	-1.874	0.635	3.698	4.927	1.920	1.154	0.167
C2	-1.648	1.970	3.046	-1.693	1.953	2.995	-1.692	-2.469	0.299	0.051
O3	-2.007	3.009	3.499	-2.041	3.016	3.456	0.070	1.560	0.518	-0.007
N4	-1.161	1.805	1.779	-1.109	1.848	1.743	0.426	3.506	-1.832	0.119
C5	-0.928	2.867	0.902	-0.908	2.933	0.939	-0.074	2.958	-0.403	0.089
C6	-0.325	2.905	-0.400	-0.341	2.863	-0.288	-2.283	-3.562	5.208	0.385
C7	0.072	1.655	-0.940	0.125	1.648	-0.903	1.910	-1.206	-0.924	0.038
N8	0.009	0.472	-0.354	0.021	0.487	-0.349	-0.288	1.931	-0.417	0.012
C9	0.562	-0.602	-1.035	0.563	-0.620	-1.022	-2.150	-2.880	0.290	0.027
C10	-0.161	-1.834	-1.049	-0.169	-1.811	-1.024	-0.233	1.538	0.096	0.020
C11	0.339	-2.930	-1.741	0.324	-2.935	-1.663	-2.117	-2.012	2.073	0.102
C12	1.626	-2.953	-2.235	1.570	-2.888	-2.293	-0.150	1.220	-1.287	0.081
C13	2.102	-4.073	-2.949	2.088	-4.055	-2.944	0.820	-2.169	-0.593	-0.027
N14	2.481	-5.056	-3.465	2.502	-5.003	-3.468	-0.458	1.351	0.536	0.030
C15	2.303	-1.722	-2.295	2.318	-1.711	-2.271	0.899	-2.964	-0.491	-0.015
C16	1.755	-0.689	-1.674	1.817	-0.584	-1.638	2.530	6.672	0.814	0.443
H17	-1.983	0.891	4.854	-2.015	0.816	4.758	-0.180	-0.971	-1.593	0.116
H18	-0.975	-0.011	3.491	-1.023	-0.024	3.537	-1.951	0.649	0.910	0.064
H19	-2.770	0.144	3.341	-2.763	0.144	3.302	-1.809	-0.853	-0.605	0.005
H20	-0.807	0.985	1.432	-0.816	0.953	1.363	0.818	-2.889	-0.656	0.065
H21	-1.282	3.880	1.354	-1.243	3.870	1.363	0.704	-1.986	-0.793	0.020
H22	-0.175	3.806	-0.857	-0.230	3.779	-0.849	0.214	1.951	-1.163	-0.037
H23	0.638	1.721	-1.897	0.570	1.741	-1.897	-0.590	-0.150	0.282	0.019
H24	-1.140	-1.800	-0.551	-1.129	-1.834	-0.529	0.420	-0.472	-0.360	0.006
H25	-0.289	-3.883	-1.633	-0.246	-3.852	-1.677	1.157	1.388	-0.617	0.060
H26	3.286	-1.682	-2.731	3.290	-1.686	-2.742	0.079	0.138	-0.100	0.000
H27	2.364	0.329	-1.617	2.409	0.320	-1.594	-0.997	-2.201	-0.347	-0.017

Sum of the work: 1.818 eV. Energy above the relaxed shape: 1.868 eV

C#CC/C=C/C=N/CC(=O)O

atom	x (Å)	y (Å)	z (Å)	x0 (Å)	y0 (Å)	z0 (Å)	Fx (eV/Å)	Fy (eV/Å)	Fz (eV/Å)	work (eV)
C1	2.175	-3.432	0.967	2.179	-3.426	0.983	-1.194	0.813	1.125	0.009
C2	1.373	-2.890	1.691	1.363	-2.872	1.675	0.332	0.154	-0.482	0.004
C3	0.381	-2.171	2.482	0.372	-2.187	2.498	0.533	-0.455	1.031	0.009
C4	-0.221	-0.970	1.853	-0.237	-0.975	1.855	-0.968	-0.107	0.941	0.009
C5	0.032	-0.539	0.636	0.056	-0.513	0.635	0.852	0.928	-1.464	0.023
C6	-0.607	0.664	0.092	-0.593	0.671	0.104	1.172	-1.163	-0.394	0.002
N7	-0.290	1.092	-1.078	-0.322	1.118	-1.060	-1.529	0.568	1.127	0.042
C8	-1.059	2.291	-1.466	-1.023	2.308	-1.510	3.134	1.230	-1.301	0.095
C9	-0.561	2.723	-2.910	-0.557	2.723	-2.898	0.636	-1.839	2.503	0.016
O10	-0.953	3.687	-3.442	-0.999	3.684	-3.462	-0.994	2.074	-1.343	0.033
O11	0.384	1.926	-3.412	0.374	1.929	-3.433	-0.066	-0.040	-0.181	0.002
H12	2.890	-3.891	0.387	2.899	-3.920	0.380	0.978	-0.696	-0.833	0.017
H13	0.832	-1.870	3.452	0.829	-1.893	3.446	-0.168	-0.190	-0.481	0.004
H14	-0.387	-2.900	2.749	-0.426	-2.887	2.759	-0.241	0.172	0.044	0.006
H15	-0.978	-0.451	2.465	-0.974	-0.453	2.455	0.389	-0.270	-0.308	0.003
H16	0.827	-0.972	0.015	0.786	-1.008	0.008	-0.522	-0.049	0.272	0.011
H17	-1.312	1.137	0.751	-1.328	1.166	0.747	-0.505	0.459	0.079	0.011
H18	-2.084	2.182	-1.563	-2.100	2.142	-1.568	-2.055	-0.733	0.032	0.031
H19	-0.889	3.170	-0.800	-0.852	3.156	-0.843	0.088	-0.708	-0.406	0.015
H20	0.514	1.233	-2.743	0.549	1.234	-2.772	0.127	-0.150	0.042	0.002

Sum of the work: 0.344 eV. Energy above the relaxed shape: 0.345 eV